**Calculated electron affinities of radicals (isolated molecules, 298.15 K, ±0.4 kcal/mol)**

radical	anion	electron affinity (kcal/mol)
CC(C)(C[O])S(C)(=O)=O	CC(C)(C[O-])S(C)(=O)=O	62.8
[CH2]S(=O)(=O)C(C)(C)CO	[CH2-]S(=O)(=O)C(C)(C)CO	59.4
CC([O])C(O)CCl	CC([O-])C(O)CCl	65.4
CC(O)C([O])CCl	CC(O)C([O-])CCl	67.6
C=CN([O])C(=O)O	C=CN([O-])C(=O)O	54.5
[CH2]C(=O)SCC=O	[CH2-]C(=O)SCC=O	59.5
CC(=O)S[CH]C=O	CC(=O)S[CH-]C=O	51.5
N#Cc1ccc(C[O])s1	N#Cc1ccc(C[O-])s1	65.9
Cc1cnnc([NH])c1	Cc1cnnc([NH-])c1	52.3
CSC(C)[CH]C=O	CSC(C)[CH-]C=O	48.3
C1CN(C2CC2)CC[N]1	C1CN(C2CC2)CC[N-]1	20.4
[C]#CCNC(N)=S	[C-]#CCNC(N)=S	88.1
C#CC[N]C(N)=S	C#CC[N-]C(N)=S	70.9
C#CCNC([NH])=S	C#CCNC([NH-])=S	67.4
CCC([O])CN(C)C	CCC([O-])CN(C)C	45.4
N=CC([O])=O	N=CC(=O)[O-]	92.5